**Acidities of COCC=C(O)Cc1ccc(N)cc1, calculated (isolated molecules, 298.15 K, from a machine-learned potential, ±0.03 eV)**

ion formed	atom	deprotonation enthalpy (eV)
COCC=C([O-])Cc1ccc(N)cc1	O	15.124
COCC=C(O)Cc1ccc([NH-])cc1	N	15.644